Molecules relaxed and distorted, computed positions (Å). Atoms in the order of the SMILES, hydrogens last

NC[C@@H]1CC[C@@H]1Oc1ccccc1:

53.2 kJ/mol higher:
28
positions
N -0.610 0.456 -2.546
C -1.473 0.536 -1.368
C -0.970 1.541 -0.344
C -0.536 2.909 -0.927
C 0.944 2.472 -0.810
C 0.498 1.342 0.119
O 1.129 0.101 -0.153
C 0.817 -0.952 0.652
C 1.514 -2.135 0.403
C 1.256 -3.264 1.164
C 0.303 -3.229 2.181
C -0.385 -2.050 2.424
C -0.138 -0.907 1.665
H -1.074 -0.061 -3.279
H 0.234 -0.051 -2.313
H -1.611 -0.430 -0.869
H -2.458 0.871 -1.700
H -1.694 1.589 0.471
H -0.786 3.739 -0.268
H -0.887 3.117 -1.934
H 1.306 2.071 -1.753
H 1.660 3.182 -0.405
H 0.632 1.594 1.173
H 2.253 -2.145 -0.386
H 1.910 -4.357 0.923
H 0.102 -4.110 2.773
H -1.129 -2.008 3.207
H -0.694 -0.003 1.861

Relaxed:
28
positions
N -0.610 0.456 -2.546
C -1.473 0.536 -1.368
C -0.970 1.541 -0.344
C -0.536 2.909 -0.927
C 0.944 2.472 -0.810
C 0.498 1.342 0.119
O 1.129 0.101 -0.153
C 0.817 -0.952 0.652
C 1.514 -2.135 0.403
C 1.256 -3.264 1.164
C 0.303 -3.229 2.181
C -0.385 -2.050 2.424
C -0.138 -0.907 1.665
H -1.074 -0.061 -3.279
H 0.234 -0.051 -2.313
H -1.611 -0.430 -0.869
H -2.458 0.871 -1.700
H -1.694 1.589 0.471
H -0.786 3.739 -0.268
H -0.887 3.117 -1.934
H 1.306 2.071 -1.753
H 1.660 3.182 -0.405
H 0.632 1.594 1.173
H 2.253 -2.145 -0.386
H 1.802 -4.175 0.963
H 0.102 -4.110 2.773
H -1.129 -2.008 3.207
H -0.694 -0.003 1.861

O=CCC(=O)OCc1ccco1:

596.3 kJ/mol higher:
20
positions
O -4.163 1.814 1.654
C -3.037 1.540 1.475
C -2.520 0.913 0.339
C -1.311 -0.001 0.788
O -0.605 0.135 1.591
O -1.013 -1.025 -0.285
C 0.248 -1.714 0.016
C 1.356 -1.056 -0.440
C 2.272 0.092 0.161
C 3.056 0.333 -0.815
C 2.843 -0.217 -2.095
O 1.738 -1.003 -1.784
H -2.198 2.196 2.043
H -2.322 1.554 -0.579
H -3.353 0.149 -0.031
H 0.135 -1.827 1.070
H -0.031 -2.607 -0.672
H 2.208 0.162 1.157
H 3.920 0.897 -0.712
H 3.214 -0.162 -2.882

Relaxed:
20
positions
O -4.204 1.769 1.772
C -3.037 1.650 1.488
C -2.563 0.793 0.341
C -1.327 0.006 0.688
O -0.650 0.182 1.669
O -1.073 -0.916 -0.251
C 0.143 -1.676 -0.045
C 1.338 -0.933 -0.494
C 2.222 -0.123 0.145
C 3.144 0.328 -0.852
C 2.744 -0.241 -2.015
O 1.645 -1.014 -1.821
H -2.253 2.179 2.050
H -2.303 1.449 -0.495
H -3.361 0.137 0.004
H 0.228 -1.927 1.008
H 0.004 -2.573 -0.640
H 2.198 0.127 1.190
H 3.985 0.984 -0.720
H 3.118 -0.203 -3.021